## Computed reaction thermochemistry (isolated molecules, 298.15 K, ±0.03 eV)

reaction,type,heat of reaction (eV),ΔG (eV),log10 K
CC(C)(C)c1cccc2cc(Cl)[nH]c12 + C (methane) -> CC(C)C (isobutane) + Cc1cccc2cc(Cl)[nH]c12,exchange of groups with methane,0.070,-0.045,0.8